## Computed vibrations (gas phase, harmonic)

### CC(=O)c1ncnc(NC(=O)CO[C@@H]2CC[C@H]3CSCC[C@H]32)n1, C15H20N4O3S

Frequencies (harmonic, cm-1): 6, 10, 15, 30, 48, 63, 69, 103, 107, 135, 136, 143, 166, 202, 210, 211, 221, 289, 300, 323, 338, 363, 373, 400, 422, 460, 495, 522, 545, 571, 586, 592, 616, 619, 683, 720, 721, 733, 735, 771, 774, 794, 806, 840, 843, 894, 914, 963, 964, 978, 980, 995, 1006, 1014, 1016, 1028, 1035, 1039, 1047, 1069, 1076, 1100, 1106, 1147, 1161, 1166, 1179, 1213, 1218, 1231, 1242, 1250, 1261, 1268, 1297, 1303, 1306, 1311, 1325, 1327, 1333, 1348, 1357, 1376, 1396, 1400, 1402, 1420, 1438, 1458, 1463, 1467, 1473, 1474, 1484, 1488, 1499, 1516, 1536, 1595, 1624, 1782, 1803, 3014, 3019, 3023, 3024, 3033, 3038, 3044, 3058, 3062, 3065, 3074, 3076, 3097, 3105, 3109, 3126, 3128, 3173, 3194, 3583
Zero-point energy: 919.5 kJ/mol
Entropy at 298.15 K (vibrations below 60 cm^-1 counted as 60): 649.2 J/(mol K)
Rotational constants (GHz): 0.608, 0.083, 0.080

### C=C(/C=C/N(C)C)[N+](=O)[O-], C6H10N2O2

Frequencies (harmonic, cm-1): 34, 52, 93, 131, 170, 219, 225, 276, 309, 346, 409, 445, 494, 497, 601, 663, 694, 809, 818, 875, 899, 921, 968, 1001, 1088, 1118, 1129, 1172, 1187, 1259, 1326, 1375, 1385, 1405, 1434, 1451, 1475, 1492, 1499, 1517, 1533, 1586, 1682, 1687, 2992, 2997, 3090, 3093, 3135, 3139, 3159, 3181, 3237, 3286
Zero-point energy: 425.0 kJ/mol
Entropy at 298.15 K (vibrations below 60 cm^-1 counted as 60): 428.8 J/(mol K)
Rotational constants (GHz): 3.080, 0.616, 0.543

### Cc1cncc2cccnc12, C9H8N2

Frequencies (harmonic, cm-1): 131, 139, 175, 246, 257, 409, 439, 468, 487, 543, 548, 585, 658, 703, 797, 824, 825, 900, 909, 958, 980, 1002, 1008, 1047, 1068, 1107, 1124, 1162, 1240, 1269, 1303, 1344, 1401, 1410, 1423, 1436, 1483, 1490, 1498, 1534, 1622, 1627, 1657, 3049, 3119, 3135, 3147, 3163, 3173, 3182, 3211
Zero-point energy: 397.2 kJ/mol
Entropy at 298.15 K (vibrations below 60 cm^-1 counted as 60): 373.6 J/(mol K)
Rotational constants (GHz): 1.946, 1.183, 0.739

### C#CC#N, C3HN

Frequencies (harmonic, cm-1): 223, 224, 505, 506, 675, 676, 883, 2114, 2315, 3460
Zero-point energy: 69.3 kJ/mol
Entropy at 298.15 K (vibrations below 60 cm^-1 counted as 60): 251.2 J/(mol K)
Rotational constants (GHz): 4.551, 4.551

### CC(=O)N[C@@H]1CCc2cnccc2[C@@H](C(F)(F)F)[C@H]1C#N, C14H14F3N3O

Frequencies (harmonic, cm-1): 32, 49, 52, 62, 84, 88, 105, 115, 137, 140, 188, 220, 254, 260, 265, 281, 308, 342, 356, 399, 417, 439, 454, 473, 523, 534, 538, 544, 560, 602, 624, 635, 670, 712, 754, 769, 789, 813, 842, 862, 876, 923, 936, 951, 993, 996, 1013, 1039, 1061, 1065, 1087, 1102, 1125, 1141, 1159, 1186, 1193, 1213, 1223, 1232, 1266, 1276, 1282, 1289, 1308, 1312, 1341, 1355, 1378, 1394, 1403, 1404, 1406, 1416, 1446, 1478, 1495, 1498, 1503, 1530, 1551, 1610, 1637, 1748, 2291, 3054, 3056, 3061, 3065, 3069, 3083, 3100, 3117, 3135, 3158, 3164, 3178, 3194, 3643
Zero-point energy: 708.8 kJ/mol
Entropy at 298.15 K (vibrations below 60 cm^-1 counted as 60): 589.3 J/(mol K)
Rotational constants (GHz): 0.460, 0.255, 0.203